Conformers (computed, gas phase, atoms numbered as in the SMILES, hydrogens last, ±0.4 kJ/mol)

**NS(=O)(=O)[C@H]1C[C@@H]2CCC[C@H]2CN1**

conformer	shape	energy above the lowest (kJ/mol)
1	H14-N1-S2-O3 -130°; N1-S2-C5-C6 68°; S2 on C5 axial; C8 on C7 equatorial; C10 on C11 equatorial	0.00
2	H14-N1-S2-O3 -7°; N1-S2-C5-C6 -62°; S2 on C5 axial; C8 on C7 equatorial; C10 on C11 equatorial	6.31
3	H14-N1-S2-O3 173°; N1-S2-C5-C6 175°	21.00
4	H14-N1-S2-O3 -156°; N1-S2-C5-C6 170°	23.74
5	H14-N1-S2-O3 -41°; N1-S2-C5-C6 -61°	25.38

**CN(C)c1nc2ocnc2cc1[C@H](O)[C@H]1N[C@H]2NCCC[C@@H]2S1**

conformer	shape	energy above the lowest (kJ/mol)
1	C1-N2-C4-N5 -99°; C11-C12-C13-O14 17°; C12-C13-O14-H33 -175°; C12-C13-C15-N16 60°; N16 on C17 equatorial; S23 on C22 equatorial	0.00
2	C1-N2-C4-N5 25°; C11-C12-C13-O14 31°; C12-C13-O14-H33 58°; C12-C13-C15-N16 -71°; N16 on C17 equatorial; S23 on C22 equatorial	9.67
3	C1-N2-C4-N5 92°; C11-C12-C13-O14 -136°; C12-C13-O14-H33 -174°; C12-C13-C15-N16 57°; N16 on C17 equatorial; S23 on C22 equatorial	11.20
4	C1-N2-C4-N5 99°; C11-C12-C13-O14 -111°; C12-C13-O14-H33 -163°; C12-C13-C15-N16 -173°; N16 on C17 equatorial; S23 on C22 equatorial	15.61

**CN(C)c1nc2ocnc2cc1[C@H](O)[C@H]1N[C@@H]2NCCC[C@H]2S1**

conformer	shape	energy above the lowest (kJ/mol)
1	C1-N2-C4-N5 -118°; C11-C12-C13-O14 73°; C12-C13-O14-H33 -170°; C12-C13-C15-N16 -178°; N16 on C17 equatorial; S23 on C22 equatorial; hydrogen bond O14-H···N16 2.29 Å	0.00
2	C1-N2-C4-N5 -100°; C11-C12-C13-O14 22°; C12-C13-O14-H33 -174°; C12-C13-C15-N16 58°; N16 on C17 equatorial; S23 on C22 equatorial	4.21
3	C1-N2-C4-N5 -28°; C11-C12-C13-O14 -119°; C12-C13-O14-H33 -165°; C12-C13-C15-N16 179°; N16 on C17 equatorial; S23 on C22 equatorial; hydrogen bond O14-H···N16 2.20 Å	6.30
4	C1-N2-C4-N5 -63°; C11-C12-C13-O14 -153°; C12-C13-O14-H33 -35°; C12-C13-C15-N16 72°; N16 on C17 equatorial; S23 on C22 equatorial	11.27
5	C1-N2-C4-N5 -103°; C11-C12-C13-O14 13°; C12-C13-O14-H33 -83°; C12-C13-C15-N16 93°; N16 on C17 equatorial; S23 on C22 equatorial; hydrogen bond O14-H···N16 2.04 Å	12.10

**C#CN1CCC[C@H]2CSC[C@H](C(C)C)[C@@H]21**

conformer	shape	energy above the lowest (kJ/mol)
1	C10-C11-C12-C13 -179°; C6 on C7 equatorial; C12 on C11 axial; N3 on C15 equatorial	0.00
2	C10-C11-C12-C13 48°; C6 on C7 equatorial; C12 on C11 axial; N3 on C15 equatorial	6.67
3	C10-C11-C12-C13 175°	10.62
4	C10-C11-C12-C13 -95°; C6 on C7 equatorial; C12 on C11 axial; N3 on C15 equatorial	15.61
5	C10-C11-C12-C13 -54°	21.09

**C#CN1CCC[C@H]2CSC[C@@H](C(C)C)[C@H]21**

conformer	shape	energy above the lowest (kJ/mol)
1	C10-C11-C12-C13 -76°; C6 on C7 equatorial; C12 on C11 equatorial; N3 on C15 axial	0.00
2	C10-C11-C12-C13 -178°; C6 on C7 equatorial; C12 on C11 equatorial; N3 on C15 axial	5.27
3	C10-C11-C12-C13 45°; C6 on C7 equatorial; C12 on C11 equatorial; N3 on C15 axial	6.11
4	C10-C11-C12-C13 -178°; C6 on C7 equatorial; C12 on C11 equatorial; N3 on C15 axial	16.42
5	C10-C11-C12-C13 -171°	21.82

**CC(=O)OC1CCN(N)CC1**

conformer	shape	energy above the lowest (kJ/mol)
1	C1-C2-O4-C5 -180°; C2-O4-C5-C6 81°; C7-N8-N9-H20 -40°; O4 on C5 equatorial; N9 on N8 equatorial	0.00
2	C1-C2-O4-C5 180°; C2-O4-C5-C6 -81°; C7-N8-N9-H20 -41°; O4 on C5 axial; N9 on N8 equatorial	0.51
3	C1-C2-O4-C5 179°; C2-O4-C5-C6 -80°; C7-N8-N9-H20 83°; O4 on C5 equatorial; N9 on N8 axial	9.70
4	C1-C2-O4-C5 -179°; C2-O4-C5-C6 81°; C7-N8-N9-H20 67°; O4 on C5 equatorial; N9 on N8 equatorial	9.78
5	C1-C2-O4-C5 179°; C2-O4-C5-C6 -81°; C7-N8-N9-H20 67°; O4 on C5 axial; N9 on N8 equatorial	10.35